# Electron affinities of radicals (computed, isolated molecules, 298.15 K, from a machine-learned potential, ±2 kJ/mol)

| radical | anion | electron affinity (kJ/mol) |
| --- | --- | --- |
| COOC(=O)[CH]Oc1ccccc1 | COOC(=O)[CH-]Oc1ccccc1 | 195 |
| CC(C)c1cccc(OP([O])(=O)O)c1 | CC(C)c1cccc(OP(=O)([O-])O)c1 | 443 |